# Calculated tautomers (gas phase, 298.15 K, machine-learned potential, ±1.9 kJ/mol)

tautomer A                tautomer B                ΔH (A to B) (kJ/mol)  ΔG (A to B) (kJ/mol)
COC(O)=CC(CO)[Si](C)(C)C  COC(=O)CC(CO)[Si](C)(C)C  -106.6                -107.8
COC(O)=CC(CO)c1cccs1      COC(=O)CC(CO)c1cccs1      -102.4                -102.4
N=C(O)C(CO)C[SiH3]        NC(=O)C(CO)C[SiH3]        -56.2                 -56.5
NC(O)=C(CO)C[SiH3]        NC(=O)C(CO)C[SiH3]        -87.8                 -87.9
NCCC(C=C(O)O)CO           NCCC(CO)CC(=O)O           -102.6                -93.5
OCC(C=C(O)O)C1CCC1        O=C(O)CC(CO)C1CCC1        -98.1                 -99.6
OC=C(CO)CC(F)F            O=CC(CO)CC(F)F            -24.5                 -23.8
OC=CC(CO)Cc1ccccc1        O=CCC(CO)Cc1ccccc1        -29.6                 -30.1
[O-][N+](O)=CC(CO)CCl     O=[N+]([O-])CC(CO)CCl     -46.8                 -49.4
C=CCC(Cl)C=C(O)O          C=CCC(Cl)CC(=O)O          -105.2                -101.9
CC(O)=CC(Cl)C1CC1         CC(=O)CC(Cl)C1CC1         -42.0                 -46.5
C=C(O)CC(Cl)C1CC1         CC(=O)CC(Cl)C1CC1         -47.3                 -50.0
C=C(O)CC(Cl)CC(C)=O       CC(=O)CC(Cl)CC(C)=O       -46.6                 -48.7
CC(=O)CC(Cl)C=C(C)O       CC(=O)CC(Cl)CC(C)=O       -42.9                 -42.4
CC(O)=CC(Cl)C=C(C)O       CC(=O)CC(Cl)CC(C)=O       -87.3                 -88.8
C=C(O)CC(Cl)C=C(C)O       CC(=O)CC(Cl)CC(C)=O       -87.2                 -91.4
C=C(O)CC(Cl)COC(F)(F)F    CC(=O)CC(Cl)COC(F)(F)F    -48.3                 -51.1
CC(O)=CC(Cl)COC(F)(F)F    CC(=O)CC(Cl)COC(F)(F)F    -44.4                 -46.5